## Geometry and vibrations, computed (gas phase, Å, at the energy minimum)

### C=CN(N)[C@@H]1CC[C@@H]1NO, C6H13N3O

23
C6H13N3O
C 0.0213 -1.7180 -0.9429
H -2.6263 2.4442 0.0562
H 1.2946 -3.0148 0.4116
C -1.8770 0.5768 -0.6557
O 2.4964 1.0978 1.2259
H 0.7939 0.3156 -1.5668
C -2.7777 1.5643 -0.5497
H 0.5507 -2.1107 -1.8082
H 2.4257 -0.8971 -0.2785
H 1.7939 1.7151 0.9687
N 1.6910 -0.0585 1.5163
C 0.4108 -0.2370 -0.7038
N -0.1586 1.7518 0.4671
H 0.0213 -2.0598 1.2146
C 0.7186 -2.0938 0.3800
H 2.3000 -0.6116 2.1094
H -0.5170 2.4977 -0.1267
N -0.6385 0.5139 -0.0325
H -0.5531 1.8802 1.3912
H -1.0328 -1.9606 -1.0351
H -2.1079 -0.2888 -1.2582
H -3.7210 1.4651 -1.0614
C 1.4919 -0.7720 0.2783

Vibrational wavenumbers, cm⁻¹: 77, 95, 146, 170, 207, 255, 272, 325, 351, 398, 417, 471, 553, 624, 648, 678, 712, 763, 792, 821, 880, 917, 949, 962, 987, 994, 1013, 1047, 1066, 1098, 1120, 1188, 1213, 1252, 1265, 1273, 1274, 1294, 1305, 1334, 1347, 1361, 1390, 1412, 1466, 1481, 1502, 1534, 1665, 1676, 3013, 3027, 3078, 3086, 3136, 3149, 3174, 3214, 3266, 3415, 3499, 3537, 3652
Zero-point energy: 126.2 kcal/mol
Entropy at 298.15 K (vibrations below 60 cm^-1 counted as 60): 408.5 J/(mol K)
Rotational constants (GHz): 1.927, 1.087, 0.761

### C=CN(N)[C@@H]1CC[C@H]1NO, C6H13N3O

23
C6H13N3O
C 0.0654 0.0895 -1.6203
H 2.1818 0.0458 -2.1304
H -0.1780 -0.9841 -3.3046
C -0.1069 0.5013 2.1271
H 1.0468 -0.9552 -0.0220
C -0.6225 0.1210 3.3024
C 0.4843 -0.0212 -0.1481
N -0.5428 0.1142 0.8642
H 0.9499 2.1021 -0.2062
H -1.4497 -0.5672 3.3875
H 0.7104 1.2092 2.0927
C 1.4155 0.7797 -1.8864
H -2.3359 -0.6721 1.1242
H 1.4317 1.5878 -2.6116
H 2.4078 1.1343 0.1295
H -1.6101 -1.6256 -1.1308
H -0.2214 0.5372 4.2118
H -1.1155 -1.6934 1.4961
H -0.7660 0.7954 -1.7142
N -1.4250 -0.9943 0.8202
C 1.4503 1.1509 -0.3835
N -0.1909 -1.1575 -2.3052
O -1.5793 -1.4978 -2.0924

Vibrational wavenumbers, cm⁻¹: 73, 103, 135, 148, 203, 253, 295, 335, 341, 359, 404, 450, 476, 587, 608, 657, 720, 774, 830, 834, 892, 915, 948, 954, 994, 997, 1018, 1064, 1092, 1125, 1142, 1172, 1221, 1245, 1254, 1259, 1266, 1272, 1295, 1332, 1339, 1370, 1386, 1427, 1464, 1488, 1511, 1572, 1671, 1682, 2992, 3028, 3072, 3078, 3134, 3146, 3173, 3192, 3266, 3394, 3496, 3536, 3641
Zero-point energy: 125.9 kcal/mol
Entropy at 298.15 K (vibrations below 60 cm^-1 counted as 60): 412.6 J/(mol K)
Rotational constants (GHz): 2.015, 0.983, 0.686